## Computed tautomers (gas phase, 298.15 K, ±2 kJ/mol)

{"tautomer_a": "C=C(O)ON=CC1CC1", "tautomer_b": "CC(=O)ON=CC1CC1", "delta_h_a_to_b_kj_per_mol": -92, "delta_g_a_to_b_kj_per_mol": -93, "b_at_equilibrium": ">99"}
{"tautomer_a": "C=C(O)ON=CCC#N", "tautomer_b": "CC(=O)ON=CCC#N", "delta_h_a_to_b_kj_per_mol": -93, "delta_g_a_to_b_kj_per_mol": -93, "b_at_equilibrium": ">99"}
{"tautomer_a": "C=C(O)CC(O)C(O)=CC(C)(C)C", "tautomer_b": "CC(=O)CC(O)C(=O)CC(C)(C)C", "delta_h_a_to_b_kj_per_mol": -101, "delta_g_a_to_b_kj_per_mol": -102, "b_at_equilibrium": ">99"}
{"tautomer_a": "C=C(O)CC(=O)C(O)CC(C)(C)C", "tautomer_b": "CC(=O)CC(O)C(=O)CC(C)(C)C", "delta_h_a_to_b_kj_per_mol": -53, "delta_g_a_to_b_kj_per_mol": -55, "b_at_equilibrium": ">99"}
{"tautomer_a": "CC(O)=CC(O)C(O)=CC(C)(C)C", "tautomer_b": "CC(=O)CC(O)C(=O)CC(C)(C)C", "delta_h_a_to_b_kj_per_mol": -86, "delta_g_a_to_b_kj_per_mol": -87, "b_at_equilibrium": ">99"}
{"tautomer_a": "CC(O)=CC(O)=C(O)CC(C)(C)C", "tautomer_b": "CC(=O)CC(O)C(=O)CC(C)(C)C", "delta_h_a_to_b_kj_per_mol": -54, "delta_g_a_to_b_kj_per_mol": -55, "b_at_equilibrium": ">99"}